Computed positions (pm) and forces (nN, ±0.014), distorted molecules. Atoms in the order of the SMILES, hydrogens last

## CC(=O)/N=C\C=C/[C@@H]1CO1

Energy above the relaxed shape: 1174 zJ

atom  x (pm)  y (pm)  z (pm)  Fx (nN)  Fy (nN)  Fz (nN)
C1    318.0   130.9   107.4   1.963    -31.094  -15.525
C2    238.3   139.2   -18.1   0.795    2.433    -5.215
O3    293.9   149.2   -139.1  -6.171   -1.131   9.419
N4    98.6    167.9   30.0    4.051    1.406    -4.681
C5    -3.9    105.2   -16.0   7.014    -1.802   0.812
C6    20.8    -34.0   -65.8   -29.287  10.477   5.456
C7    -105.2  -97.0   -89.8   9.417    4.869    4.929
C8    -218.2  -69.2   -7.0    -2.947   -1.995   -4.411
C9    -304.4  -176.8  28.8    -6.195   -6.586   2.331
O10   -330.1  -132.4  -101.5  0.122    1.417    1.461
H11   412.4   82.5    62.1    -0.931   2.538    2.286
H12   271.2   35.8    152.7   0.834    3.256    0.824
H13   317.5   207.7   142.6   0.587    24.157   13.097
H14   -86.1   169.3   -4.6    -3.345   -0.822   0.115
H15   100.5   -57.3   -92.5   20.066   -6.243   -7.037
H16   -69.9   -186.3  -116.8  -1.478   -6.995   -2.349
H17   -255.0  21.6    27.7    0.493    2.818    0.476
H18   -408.8  -165.2  98.1    5.307    0.183    -2.218
H19   -270.3  -287.3  32.5    -0.296   3.109    0.227

Bond to hydrogen, length, relaxed length, force on H away from its neighbour:
C1–H11 115.4 108.5 -2.725
C1–H12 115.3 109.1 -2.701
C1–H13 84.5 108.7 27.413
C5–H14 104.9 108.5 2.132
C6–H15 87.2 108.2 22.157
C7–H16 99.7 108.3 6.375
C8–H17 103.9 108.1 2.446
C9–H18 125.8 108.3 -5.607
C9–H19 115.7 108.4 -3.049

## C=C(C)CC(=O)/N=C\CN

Energy above the relaxed shape: 161 zJ

atom  x (pm)  y (pm)  z (pm)  Fx (nN)  Fy (nN)  Fz (nN)
C1    9.9     163.4   -121.1  0.146    0.032    0.009
C2    -11.2   34.0    -146.3  -0.440   0.538    0.094
C3    -147.9  -22.6   -170.4  -4.083   4.033    0.929
C4    103.1   -64.4   -151.2  -0.045   -0.111   -0.044
C5    100.9   -150.7  -26.4   0.040    0.025    0.074
O6    48.3    -259.4  -21.3   -0.031   -0.032   -0.018
N7    171.6   -95.2   81.2    0.024    -0.037   -0.112
C8    112.2   -43.5   180.7   -0.057   0.024    0.085
C9    -35.9   -25.2   200.5   0.017    0.063    0.002
N10   -74.4   114.5   218.1   0.016    0.001    -0.059
H11   -72.3   233.6   -116.9  -0.008   -0.050   -0.007
H12   109.9   202.0   -106.3  -0.011   -0.019   -0.006
H13   -155.7  -59.3   -272.8  -0.334   0.325    -0.005
H14   -248.3  74.7    -149.3  5.142    -5.050   -1.092
H15   -167.0  -108.2  -105.4  -0.333   0.308    0.106
H16   198.1   -11.7   -157.0  -0.042   0.015    -0.009
H17   92.2    -130.8  -236.8  0.023    -0.018   0.001
H18   175.5   -4.2    260.4   0.009    0.005    0.003
H19   -66.3   -80.6   289.4   0.001    -0.022   0.013
H20   -90.8   -66.9   116.4   -0.019   -0.007   -0.022
H21   -43.0   168.9   138.7   -0.029   -0.030   0.041
H22   -31.9   153.8   301.0   0.015    0.005    0.018

Bond to hydrogen, length, relaxed length, force on H away from its neighbour:
C1–H11 108.2 108.2 -0.027
C1–H12 108.2 108.2 -0.018
C3–H13 109.1 109.1 -0.081
C3–H14 141.4 108.7 -7.289
C3–H15 109.2 109.2 -0.120
C4–H16 108.8 108.8 -0.029
C4–H17 108.9 108.9 0.008
C8–H18 109.1 109.1 0.009
C9–H19 109.1 109.1 0.021
C9–H20 108.7 108.7 0.029
N10–H21 101.2 101.2 -0.057
N10–H22 101.1 101.1 0.023

## COCc1cncs1

Energy above the relaxed shape: 41 zJ

atom  x (pm)  y (pm)  z (pm)  Fx (nN)  Fy (nN)  Fz (nN)
C1    -119.0  18.6    -188.6  0.753    1.597    1.453
O2    -98.7   133.4   -106.9  -2.104   0.195    -0.744
C3    21.1    134.2   -39.0   2.115    0.315    -0.767
C4    35.0    26.3    61.4    2.162    -1.272   -0.181
C5    131.9   -75.0   64.6    -3.185   2.728    -0.837
N6    114.9   -159.3  166.9   3.715    -3.022   -0.060
C7    19.9    -126.1  244.5   -1.403   -0.715   2.377
S8    -65.4   9.6     197.4   -1.547   1.935    -0.374
H9    -38.1   10.5    -257.5  0.999    -0.226   -1.287
H10   -122.8  -69.4   -129.4  -0.093   -1.501   0.937
H11   -211.6  32.6    -237.6  -1.287   0.240    -0.915
H12   105.2   123.2   -112.2  -0.499   0.117    0.812
H13   30.5    232.4   7.4     -0.095   -0.047   -0.076
H14   206.6   -87.6   -11.4   0.375    -0.256   -0.019
H15   -6.6    -178.3  335.6   0.091    -0.088   -0.318

Bond to hydrogen, length, relaxed length, force on H away from its neighbour:
C1–H9 106.6 109.4 1.608
C1–H10 106.1 109.2 1.771
C1–H11 105.7 108.6 1.584
C3–H12 112.0 109.6 -0.917
C3–H13 109.0 109.0 -0.083
C5–H14 107.3 108.0 0.305
C7–H15 108.3 107.8 -0.247

## CCc1ccnc([Si](C)(C)C)n1

Energy above the relaxed shape: 989 zJ

atom  x (pm)  y (pm)  z (pm)  Fx (nN)  Fy (nN)  Fz (nN)
C1    164.9   214.9   -261.6  -29.145  -15.758  13.498
C2    187.5   70.3    -241.6  7.611    -0.427   -2.415
C3    84.9    -15.7   -192.5  2.404    6.271    11.677
C4    11.9    -86.3   -263.4  -11.599  -11.270  -11.118
C5    -101.3  -159.5  -202.5  1.217    -0.035   0.142
N6    -128.2  -147.5  -76.5   -2.024   -0.040   2.766
C7    -52.5   -63.0   6.4     3.288    -1.911   -10.852
Si8   -78.7   -43.5   179.1   3.772    4.277    5.123
C9    -229.8  -119.9  230.7   -3.335   -0.920   4.789
C10   64.7    -114.9  275.0   4.296    9.010    0.370
C11   -58.1   146.8   219.0   -5.242   -0.332   -9.301
N12   53.8    -7.3    -51.7   1.139    1.857    0.133
H13   63.6    224.8   -313.1  2.569    0.296    -0.352
H14   223.3   269.5   -283.3  22.601   19.011   -9.796
H15   126.1   265.9   -159.8  1.487    -2.081   -2.425
H16   282.1   53.2    -184.4  -1.181   0.299    -0.093
H17   216.4   33.9    -342.7  -0.383   -0.266   0.699
H18   13.2    -107.8  -378.5  1.041    1.471    3.498
H19   -168.9  -235.0  -251.9  1.800    1.812    -0.157
H20   -229.8  -230.1  210.6   -0.137   1.520    0.435
H21   -245.4  -99.7   351.8   0.458    -1.002   -5.049
H22   -312.3  -73.0   176.1   -0.238   -0.462   0.455
H23   63.0    -102.6  386.1   -0.353   0.909    -1.325
H24   76.0    -211.7  266.9   1.115    -8.293   -1.503
H25   173.5   -61.4   234.0   -4.979   -2.371   1.875
H26   28.6    195.7   170.5   -0.634   -0.691   1.317
H27   -159.9  202.0   164.5   4.324    -2.189   1.991
H28   -80.9   159.0   316.2   0.125    1.321    5.622

Bond to hydrogen, length, relaxed length, force on H away from its neighbour:
C1–H13 114.1 108.9 -2.097
C1–H14 82.8 108.9 31.029
C1–H15 120.3 108.8 -3.414
C2–H16 111.9 108.9 -1.092
C2–H17 111.3 109.1 -0.648
C4–H18 117.1 108.0 -3.697
C5–H19 112.7 108.3 -2.224
C9–H20 112.0 109.0 -1.573
C9–H21 123.8 109.1 -5.162
C9–H22 109.5 109.0 -0.245
C10–H23 111.8 109.2 -1.211
C10–H24 97.8 109.0 8.462
C10–H25 128.0 109.1 -5.824
C11–H26 110.7 108.9 -1.378
C11–H27 128.0 109.1 -5.231
C11–H28 100.6 109.1 5.565

## CC#CCC(=O)O/N=C\[SiH3]

Energy above the relaxed shape: 157 zJ

atom  x (pm)  y (pm)  z (pm)  Fx (nN)  Fy (nN)  Fz (nN)
C1    -291.0  -116.2  46.7    3.999    -5.252   1.839
C2    -181.0  -44.5   107.1   3.368    1.977    1.174
C3    -84.1   13.6    154.6   -2.133   -0.741   -0.624
C4    25.8    92.8    214.5   0.033    -3.309   -3.786
C5    158.5   61.8    148.2   6.225    2.417    -0.319
O6    273.5   61.7    199.2   -7.185   -0.602   -2.012
O7    139.2   58.9    10.9    0.913    -0.157   2.877
N8    264.5   50.0    -57.8   -3.149   -1.646   -5.336
C9    223.8   17.3    -180.9  4.181    0.931    1.257
Si10  46.8    -3.6    -245.1  -0.011   -0.565   2.525
H11   -264.1  -154.5  -52.3   -0.575   0.379    0.302
H12   -375.2  -62.4   52.7    -4.883   3.475    -0.812
H13   -314.1  -203.2  114.9   0.600    0.770    -1.390
H14   3.4     195.2   207.5   -0.012   2.221    -0.062
H15   45.0    62.9    310.1   -0.066   -0.709   4.659
H16   310.8   8.5     -253.0  -1.486   0.193    1.563
H17   54.2    -36.3   -384.7  0.132    -0.149   -1.150
H18   -20.0   127.6   -224.7  -0.175   -0.600   -0.036
H19   -13.3   -122.9  -170.9  0.223    1.369    -0.668

Bond to hydrogen, length, relaxed length, force on H away from its neighbour:
C1–H11 109.5 108.9 -0.547
C1–H12 100.1 108.7 5.926
C1–H13 112.9 108.8 -1.555
C4–H14 105.1 109.2 2.172
C4–H15 102.0 108.8 4.563
C9–H16 113.3 108.5 -2.150
Si10–H17 143.6 147.5 1.159
Si10–H18 148.6 147.1 -0.456
Si10–H19 152.8 147.2 -1.481

## CC(C)CC(=O)/C=C(\O)c1ccc([N+](=O)[O-])cc1

Energy above the relaxed shape: 83 zJ

atom  x (pm)  y (pm)  z (pm)  Fx (nN)  Fy (nN)  Fz (nN)
C1    -365.0  361.1   -110.7  2.353    -1.090   -1.869
C2    -319.1  248.6   -20.2   -0.084   -0.809   0.899
C3    -291.4  302.1   124.5   1.066    -1.841   -2.701
C4    -194.2  176.5   -77.8   -2.919   2.743    -1.705
C5    -162.2  53.6    -11.3   2.028    -4.020   3.155
O6    -243.8  -10.3   57.4    -0.432   0.191    -0.448
C7    -24.9   4.3     -20.2   0.102    -0.081   -0.599
C8    17.3    -113.2  35.2    -2.123   -0.700   0.134
O9    -66.7   -193.9  101.0   -2.023   1.398    0.289
C10   149.3   -174.3  24.9    1.707    2.393    -0.742
C11   261.6   -95.9   -9.4    -1.591   1.157    0.086
C12   387.1   -151.3  -19.3   -0.493   0.581    -0.040
C13   401.3   -286.2  4.9     -1.904   -1.823   0.158
N14   533.5   -345.4  -8.8    -1.742   -0.368   1.666
O15   625.2   -272.3  -33.1   2.221    1.448    -1.045
O16   541.6   -463.6  16.5    0.503    -1.628   -0.231
C17   293.0   -370.5  39.9    -0.143   5.804    -1.260
C18   166.2   -307.5  49.7    1.725    -3.584   0.495
H19   -448.1  413.6   -72.3   -1.430   0.871    0.708
H20   -281.4  430.2   -125.7  -0.276   0.298    0.229
H21   -388.1  323.8   -211.8  -0.236   0.087    0.576
H22   -397.5  170.9   -15.2   0.366    0.658    0.208
H23   -380.7  347.5   161.4   -0.695   0.395    0.785
H24   -259.4  216.0   184.4   -0.276   0.747    0.334
H25   -210.8  375.6   117.4   -0.154   0.001    0.382
H26   -213.8  148.9   -183.4  0.164    0.405    0.433
H27   -109.7  242.9   -77.1   0.803    0.489    -0.149
H28   40.8    58.2    -85.1   0.662    0.343    -0.077
H29   -157.6  -146.7  101.9   1.833    -0.541   -0.194
H30   244.9   12.1    -25.6   0.542    -1.200   0.116
H31   470.8   -90.3   -45.3   0.610    0.100    -0.101
H32   308.8   -472.1  51.6    0.200    -2.668   0.570
H33   83.7    -370.7  78.0    -0.365   0.238    -0.062

Bond to hydrogen, length, relaxed length, force on H away from its neighbour:
C1–H19 105.5 109.1 1.817
C1–H20 109.5 109.2 -0.054
C1–H21 110.2 109.0 -0.508
C2–H22 110.5 109.2 -0.713
C3–H23 106.8 108.9 1.021
C3–H24 109.7 109.0 -0.485
C3–H25 109.3 109.2 -0.138
C4–H26 110.9 109.6 -0.542
C4–H27 107.5 109.3 0.933
C7–H28 106.9 107.8 0.626
O9–H29 102.4 99.6 -1.878
C11–H30 110.5 108.0 -1.272
C12–H31 106.8 107.7 0.560
C17–H32 103.5 107.9 2.714
C18–H33 107.7 107.9 0.124

## C=C/C=C(/OC)C(=O)c1ccc(C(F)(F)F)cc1

Energy above the relaxed shape: 1132 zJ

atom  x (pm)  y (pm)  z (pm)  Fx (nN)  Fy (nN)  Fz (nN)
C1    -109.2  -77.0   -482.5  -2.043   -7.488   0.493
C2    -108.0  -35.7   -359.4  1.376    12.251   2.594
C3    -131.1  -100.2  -241.8  -2.494   -12.470  7.714
C4    -137.7  -88.9   -100.8  4.099    21.016   -17.364
O5    -133.8  -153.6  -3.9    -2.582   -16.151  13.639
C6    -175.6  -296.3  -25.8   8.234    -3.517   4.623
C7    -94.7   69.2    -50.4   -1.834   -5.008   -4.637
O8    -134.5  162.7   -113.6  -1.047   1.234    -0.756
C9    2.8     87.9    54.8    -7.574   1.426    -2.995
C10   86.9    -3.6    89.3    10.448   -8.261   2.385
C11   191.8   27.3    181.6   -7.518   2.030    -2.736
C12   170.0   140.0   251.1   0.654    7.898    3.124
C13   263.7   176.7   367.7   -3.089   12.141   -13.581
F14   381.6   241.7   302.4   -3.072   -1.086   2.523
F15   214.3   258.5   454.7   -0.416   2.077    1.435
F16   300.7   78.2    415.5   7.416    -15.282  9.519
C17   73.8    238.5   222.0   -5.997   0.619    -0.174
C18   -26.4   200.3   123.0   7.858    4.310    5.721
H19   -105.0  -13.9   -562.5  0.624    1.968    -3.162
H20   -138.6  -188.3  -490.4  1.008    2.839    -0.907
H21   -90.5   83.2    -336.9  -0.458   -4.365   -1.522
H22   -149.0  -217.6  -259.7  0.501    3.386    -0.159
H23   -193.0  -349.4  79.9    1.296    2.463    -3.571
H24   -79.6   -354.9  -85.6   -4.889   2.698    2.561
H25   -265.9  -299.2  -72.5   -3.543   0.114    -2.962
H26   100.4   -109.3  50.8    -1.346   2.652    -0.309
H27   247.4   -41.4   226.3   4.425    -4.886   1.667
H28   44.0    334.2   287.3   2.288    -3.797   -2.256
H29   -94.9   272.2   93.4    -2.323   1.187    -0.908

Bond to hydrogen, length, relaxed length, force on H away from its neighbour:
C1–H19 102.0 108.0 3.724
C1–H20 115.4 108.3 -2.933
C2–H21 122.3 108.1 -4.590
C3–H22 120.1 108.2 -3.361
C6–H23 119.6 108.4 -4.439
C6–H24 127.4 109.1 -6.128
C6–H25 101.7 109.1 4.503
C10–H26 113.3 108.0 -2.529
C11–H27 99.0 108.0 6.626
C17–H28 119.6 108.0 -4.839
C18–H29 103.6 108.0 2.619